# Computed dissociation curves of NCCC(=O)Cl and N#Cc1ccccc1, Cl···C (gas phase, molecules kept rigid in the shapes that they have in contact, zero with the same shapes far apart, machine-learned potential, ±0.4 kJ/mol)

| distance (Å) | interaction energy (kJ/mol) |
| --- | --- |
| 3.45 | -20 |
| 3.65 | -28 |
| 3.85 | -30 |
| 4.05 | -29 |
| 4.25 | -26 |
| 4.55 | -22 |
| 4.85 | -17 |
| 5.35 | -12 |
| 5.85 | -8 |
| 6.85 | -5 |
| 7.85 | -3 |
| 9.85 | -1 |